## Vibrations of CC(=O)NCNC(=O)NCCc1ccccc1, C12H17N3O2 (computed, isolated molecules, harmonic)

Harmonic vibrations (cm^-1): 20, 23, 28, 34, 45, 67, 83, 103, 115, 161, 202, 250, 291, 343, 357, 374, 412, 419, 467, 497, 502, 516, 562, 583, 594, 615, 629, 697, 712, 728, 765, 783, 791, 854, 862, 889, 933, 944, 982, 989, 1006, 1009, 1019, 1046, 1051, 1061, 1088, 1094, 1111, 1139, 1173, 1187, 1199, 1217, 1234, 1255, 1279, 1297, 1332, 1349, 1360, 1372, 1400, 1406, 1427, 1468, 1480, 1481, 1486, 1493, 1496, 1508, 1533, 1540, 1566, 1631, 1654, 1739, 1748, 3049, 3059, 3066, 3106, 3116, 3131, 3142, 3153, 3166, 3169, 3176, 3185, 3195, 3207, 3594, 3613, 3640
Zero-point energy: 7.806 eV
Entropy at 298.15 K (vibrations below 60 cm^-1 counted as 60): 562.3 J/(mol K)
Rotational constants (GHz): 1.098, 0.193, 0.181